# Effects of one substituent (computed, gas phase, 298.15 K, ±2 kJ/mol)

## Addition of hydrogen cyanide to the carbonyl group with C#N

substituent	molecule	product	reaction enthalpy (kJ/mol)
chloro	C=CCC(=O)CCl	C=CCC(O)(C#N)CCl	-57.0
dimethylphosphino	C=CCC(=O)CP(C)C	C=CCC(O)(C#N)CP(C)C	-46.9
phenyl	C=CCC(=O)Cc1ccccc1	C=CCC(O)(C#N)Cc1ccccc1	-55.4
bromo	C=CCC(=O)CBr	C=CCC(O)(C#N)CBr	-53.6
trifluoromethyl	C=CCC(=O)CC(F)(F)F	C=CCC(O)(C#N)CC(F)(F)F	-48.4
4-aminophenyl	C=CCC(=O)Cc1ccc(N)cc1	C=CCC(O)(C#N)Cc1ccc(N)cc1	-56.5
amino	C=CCC(=O)CN	C=CCC(O)(C#N)CN	-57.9
mercapto	C=CCC(=O)CS	C=CCC(O)(C#N)CS	-58.4
isopropyl	C=CCC(=O)CC(C)C	C=CCC(O)(C#N)CC(C)C	-47.4
ethynyl	C#CCC(=O)CC=C	C#CCC(O)(C#N)CC=C	-55.1
dimethylamino	C=CCC(=O)CN(C)C	C=CCC(O)(C#N)CN(C)C	-59.6
2-furyl	C=CCC(=O)Cc1ccco1	C=CCC(O)(C#N)Cc1ccco1	-53.8
oxiranyl	C=CCC(=O)CC1CO1	C=CCC(O)(C#N)CC1CO1	-58.9
H	C=CCC(C)=O	C=CCC(C)(O)C#N	-53.8

## Bond dissociation enthalpy

substituent	molecule	product	bond dissociation enthalpy (kJ/mol)
dihydroxyboryl	C=CC(OC(=O)CB(O)O)Oc1ccccc1	[CH]=C + O=C(CB(O)O)O[CH]Oc1ccccc1	418.0
H	C=CC(OC(C)=O)Oc1ccccc1	[CH]=C + CC(=O)O[CH]Oc1ccccc1	422.6
aminomethyl	C=CC(OC(=O)CCN)Oc1ccccc1	[CH]=C + NCCC(=O)O[CH]Oc1ccccc1	429.3
tert-butyl	C=CC(OC(=O)CC(C)(C)C)Oc1ccccc1	[CH]=C + CC(C)(C)CC(=O)O[CH]Oc1ccccc1	425.8
carbamoyl	C=CC(OC(=O)CC(N)=O)Oc1ccccc1	[CH]=C + NC(=O)CC(=O)O[CH]Oc1ccccc1	424.1
nitro	C=CC(OC(=O)C[N+](=O)[O-])Oc1ccccc1	[CH]=C + O=C(C[N+](=O)[O-])O[CH]Oc1ccccc1	425.9
dimethylamino	C=CC(OC(=O)CN(C)C)Oc1ccccc1	[CH]=C + CN(C)CC(=O)O[CH]Oc1ccccc1	423.8

## Hydration of the carbonyl group with O

substituent	molecule	product	reaction enthalpy (kJ/mol)
silyl	NC(=O)C(C=O)C[SiH3]	NC(=O)C(C[SiH3])C(O)O	-43.2
H	CC(C=O)C(N)=O	CC(C(N)=O)C(O)O	-43.6
2-hydroxyethyl	NC(=O)C(C=O)CCCO	NC(=O)C(CCCO)C(O)O	-35.3
fluoromethyl	NC(=O)C(C=O)CCF	NC(=O)C(CCF)C(O)O	-33.2
2-thienyl	NC(=O)C(C=O)Cc1cccs1	NC(=O)C(Cc1cccs1)C(O)O	-43.4
vinyl	C=CCC(C=O)C(N)=O	C=CCC(C(N)=O)C(O)O	-41.0